Calculated acidities of CC(=S)OCC(N)=O (gas phase, 298.15 K, from a machine-learned potential, ±1.9 kJ/mol)

ion formed: atom, deprotonation enthalpy (kJ/mol)
CC(=S)OCC([NH-])=O: N, 1476
CC(=S)O[CH-]C(N)=O: C, 1512